**Calculated enthalpies of isomers (gas phase, 298.15 K)**

C14H23NO5S (±0.9 kcal/mol):

isomer: relative enthalpy (kcal/mol)
CCO[C@]1(OC(=O)[C@H]2O[C@H]3CCS[C@H]3O2)CC[C@@H](C)[C@H]1N: 0.0
CS[C@]1(NC(C)=O)[C@H](C(C)=O)OCCC[C@@]1(C=O)CCO: 9.4

C12H21NO4S (±0.3 kcal/mol):

CC(=O)N[C@]1(C(C)(C)CC(=O)O)CC[C@@H](CO)S1: 0.0
CC(=O)N[C@]1(C(C)(C)CC(=O)O)CC[C@H](CO)S1: 0.7

C15H19FN4O3S (±0.3 kcal/mol):

O=S(=O)(N[C@]12CCCO[C@@H]1CCC[C@H]2F)c1cccc2n[nH]nc12: 0.0
O=S(=O)(N[C@]12CCCO[C@H]1CCC[C@@H]2F)c1cccc2n[nH]nc12: 0.9
O=S(=O)(N[C@]12CCCO[C@@H]1CCC[C@@H]2F)c1cccc2n[nH]nc12: 1.9
O=S(=O)(N[C@]12CCCO[C@H]1CCC[C@H]2F)c1cccc2n[nH]nc12: 4.5

C5H4ClF3O (±0.5 kcal/mol):

C=C(/C=C/Cl)OC(F)(F)F: 0.0
FC(F)(F)OCC#CCCl: 20.3
FC(F)(F)O[C@H]1C=C1CCl: 27.9